# Conformers (calculated, isolated molecules, atoms numbered as in the SMILES, hydrogens last, ±0.1 kcal/mol)

## C#C[C@@]1(S(=O)(=O)Nc2cncc(OC)n2)N[C@@H](OC)CS1

| conformer | shape | energy above the lowest (kcal/mol) |
| --- | --- | --- |
| 1 | C2-C3-S4-O5 57°; C3-S4-N7-C8 71°; S4-N7-C8-C9 49°; C11-C12-O13-C14 -179°; N16-C17-O18-C19 -62° | 0.00 |
| 2 | C2-C3-S4-O5 -176°; C3-S4-N7-C8 68°; S4-N7-C8-C9 52°; C11-C12-O13-C14 -179°; N16-C17-O18-C19 -161° | 0.42 |
| 3 | C2-C3-S4-O5 -49°; C3-S4-N7-C8 68°; S4-N7-C8-C9 51°; C11-C12-O13-C14 -180°; N16-C17-O18-C19 66° | 1.24 |
| 4 | C2-C3-S4-O5 42°; C3-S4-N7-C8 65°; S4-N7-C8-C9 61°; C11-C12-O13-C14 -177°; N16-C17-O18-C19 -61°; hydrogen bond N16-H···O6 2.29 Å | 1.47 |
| 5 | C2-C3-S4-O5 56°; C3-S4-N7-C8 71°; S4-N7-C8-C9 48°; C11-C12-O13-C14 -179°; N16-C17-O18-C19 -163° | 2.00 |

## CN(/C=C/c1ccc(N)cc1)CS(C)(=O)=O

| conformer | shape | energy above the lowest (kcal/mol) |
| --- | --- | --- |
| 1 | C1-N2-C3-C4 -1°; C3-C4-C5-C6 -159°; C7-C8-N9-H24 -156°; C1-N2-C12-S13 -70°; N2-C12-S13-C14 -62° | 0.00 |
| 2 | C1-N2-C3-C4 -7°; C3-C4-C5-C6 23°; C7-C8-N9-H24 155°; C1-N2-C12-S13 86°; N2-C12-S13-C14 60° | 1.59 |
| 3 | C1-N2-C3-C4 -167°; C3-C4-C5-C6 20°; C7-C8-N9-H24 155°; C1-N2-C12-S13 72°; N2-C12-S13-C14 62° | 1.87 |
| 4 | C1-N2-C3-C4 -172°; C3-C4-C5-C6 161°; C7-C8-N9-H24 -156°; C1-N2-C12-S13 -92°; N2-C12-S13-C14 -60° | 1.94 |

## CCO[C@@]1(S)[C@@H](/C=C/c2ccc3ncnnc3c2)[C@@H]1C(=O)O

| conformer | shape | energy above the lowest (kcal/mol) |
| --- | --- | --- |
| 1 | C1-C2-O3-C4 -175°; C2-O3-C4-S5 -67°; O3-C4-S5-H28 96°; C4-C6-C7-C8 -149°; C7-C8-C9-C10 -4° | 0.00 |
| 2 | C1-C2-O3-C4 -169°; C2-O3-C4-S5 -66°; O3-C4-S5-H28 95°; C4-C6-C7-C8 53°; C7-C8-C9-C10 -6° | 1.22 |
| 3 | C1-C2-O3-C4 -169°; C2-O3-C4-S5 -65°; O3-C4-S5-H28 -67°; C4-C6-C7-C8 61°; C7-C8-C9-C10 -155° | 1.48 |
| 4 | C1-C2-O3-C4 -62°; C2-O3-C4-S5 -49°; O3-C4-S5-H28 -69°; C4-C6-C7-C8 -146°; C7-C8-C9-C10 1° | 1.61 |
| 5 | C1-C2-O3-C4 177°; C2-O3-C4-S5 72°; O3-C4-S5-H28 -169°; C4-C6-C7-C8 96°; C7-C8-C9-C10 -159° | 1.88 |

## CCO[C@@]1(S)[C@@H](/C=C\c2ccc3ncnnc3c2)[C@@H]1C(=O)O

| conformer | shape | energy above the lowest (kcal/mol) |
| --- | --- | --- |
| 1 | C1-C2-O3-C4 -172°; C2-O3-C4-S5 -64°; O3-C4-S5-H28 -66°; C4-C6-C7-C8 -163°; C7-C8-C9-C10 -34° | 0.00 |
| 2 | C1-C2-O3-C4 -172°; C2-O3-C4-S5 -63°; O3-C4-S5-H28 -66°; C4-C6-C7-C8 -163°; C7-C8-C9-C10 144° | 0.77 |
| 3 | C1-C2-O3-C4 178°; C2-O3-C4-S5 67°; O3-C4-S5-H28 69°; C4-C6-C7-C8 124°; C7-C8-C9-C10 35° | 0.89 |
| 4 | C1-C2-O3-C4 -61°; C2-O3-C4-S5 -48°; O3-C4-S5-H28 -65°; C4-C6-C7-C8 -159°; C7-C8-C9-C10 -37° | 1.87 |
| 5 | C1-C2-O3-C4 -166°; C2-O3-C4-S5 -62°; O3-C4-S5-H28 -175°; C4-C6-C7-C8 119°; C7-C8-C9-C10 40° | 2.81 |

## CCO[C@@]1(S)[C@H](/C=C/c2ccc3ncnnc3c2)[C@H]1C(=O)O

| conformer | shape | energy above the lowest (kcal/mol) |
| --- | --- | --- |
| 1 | C1-C2-O3-C4 170°; C2-O3-C4-S5 66°; O3-C4-S5-H28 69°; C4-C6-C7-C8 145°; C7-C8-C9-C10 1° | 0.00 |
| 2 | C1-C2-O3-C4 -179°; C2-O3-C4-S5 -74°; O3-C4-S5-H28 -66°; C4-C6-C7-C8 144°; C7-C8-C9-C10 7° | 0.44 |
| 3 | C1-C2-O3-C4 168°; C2-O3-C4-S5 65°; O3-C4-S5-H28 70°; C4-C6-C7-C8 -94°; C7-C8-C9-C10 -157° | 2.37 |
| 4 | C1-C2-O3-C4 -64°; C2-O3-C4-S5 -63°; O3-C4-S5-H28 91°; C4-C6-C7-C8 137°; C7-C8-C9-C10 164° | 2.67 |
| 5 | C1-C2-O3-C4 -177°; C2-O3-C4-S5 -75°; O3-C4-S5-H28 -56°; C4-C6-C7-C8 60°; C7-C8-C9-C10 156° | 3.34 |

## COC/C=C/C=N/c1ccc(Cl)cc1

| conformer | shape | energy above the lowest (kcal/mol) |
| --- | --- | --- |
| 1 | C1-O2-C3-C4 71°; O2-C3-C4-C5 -125°; C4-C5-C6-N7 179°; C6-N7-C8-C9 139° | 0.00 |
| 2 | C1-O2-C3-C4 -178°; O2-C3-C4-C5 -130°; C4-C5-C6-N7 179°; C6-N7-C8-C9 140° | 0.11 |
| 3 | C1-O2-C3-C4 -180°; O2-C3-C4-C5 0°; C4-C5-C6-N7 180°; C6-N7-C8-C9 93° | 1.10 |
| 4 | C1-O2-C3-C4 -80°; O2-C3-C4-C5 -124°; C4-C5-C6-N7 179°; C6-N7-C8-C9 -42° | 1.47 |
| 5 | C1-O2-C3-C4 180°; O2-C3-C4-C5 0°; C4-C5-C6-N7 -2°; C6-N7-C8-C9 -89° | 3.26 |